## Bonds broken and formed (computed, isolated molecules, 298.15 K, bond dissociation enthalpies in kJ/mol, ±1.9 kJ/mol)

CC1(S)OCCO1 + hydrogen ([H][H]) → CC1OCCO1 + hydrogen sulfide (S); broken C-S in CC1(S)OCCO1 298.0, H-H in hydrogen ([H][H]) 435.4; formed C-H in CC1OCCO1 390.8, S-H in hydrogen sulfide (S) 380.5; ΔH 733.4 - 771.3 = -37.9 kJ/mol

CC#C[SiH2]OCCOC + hydrogen ([H][H]) → CC#C[SiH2]OC + dimethyl ether (COC); broken C-C in CC#C[SiH2]OCCOC 355.3, H-H in hydrogen ([H][H]) 435.4; formed C-H in CC#C[SiH2]OC 405.5, C-H in dimethyl ether (COC) 402.0; ΔH 790.7 - 807.5 = -16.8 kJ/mol